**Conformers (computed, gas phase, atoms numbered as in the SMILES, hydrogens last, from a machine-learned potential, ±0.1 kcal/mol)**

C#C[C@]12NC[C@H](C(=O)COC)[C@@H]([Si](C)(C)CP(C)C)[C@@H]1COCS2

conformer	shape	energy above the lowest (kcal/mol)
1	C5-C6-C7-O8 8°; C6-C7-C9-O10 -23°; C7-C9-O10-C11 -171°; C6-C12-Si13-C14 -26°; C12-Si13-C16-P17 68°	0.00
2	C5-C6-C7-O8 8°; C6-C7-C9-O10 -27°; C7-C9-O10-C11 176°; C6-C12-Si13-C14 101°; C12-Si13-C16-P17 108°	2.01
3	C5-C6-C7-O8 4°; C6-C7-C9-O10 -173°; C7-C9-O10-C11 -77°; C6-C12-Si13-C14 -24°; C12-Si13-C16-P17 43°	2.39
4	C5-C6-C7-O8 -124°; C6-C7-C9-O10 30°; C7-C9-O10-C11 -178°; C6-C12-Si13-C14 58°; C12-Si13-C16-P17 -96°	2.62
5	C5-C6-C7-O8 -97°; C6-C7-C9-O10 12°; C7-C9-O10-C11 -179°; C6-C12-Si13-C14 -24°; C12-Si13-C16-P17 172°	3.22

N#Cc1ccc(C(=O)CC(=O)F)cc1

conformer	shape	energy above the lowest (kcal/mol)
1	C5-C6-C7-O8 -5°; C6-C7-C9-C10 -66°; C7-C9-C10-O11 119°	0.00
2	C5-C6-C7-O8 -176°; C6-C7-C9-C10 72°; C7-C9-C10-O11 0°	0.02
3	C5-C6-C7-O8 0°; C6-C7-C9-C10 177°; C7-C9-C10-O11 104°	0.05

ONc1nnnc2oc(C(F)F)c(Sc3ccsc3)c12

conformer	shape	energy above the lowest (kcal/mol)
1	H21-O1-N2-C3 -10°; O1-N2-C3-N4 13°; O8-C9-C10-F11 65°; C9-C13-S14-C15 -127°; C13-S14-C15-C16 45°; hydrogen bond O1-H···N4 1.93 Å	0.00
2	H21-O1-N2-C3 10°; O1-N2-C3-N4 -13°; O8-C9-C10-F11 113°; C9-C13-S14-C15 131°; C13-S14-C15-C16 140°; hydrogen bond O1-H···N4 1.93 Å	1.05
3	H21-O1-N2-C3 105°; O1-N2-C3-N4 137°; O8-C9-C10-F11 -65°; C9-C13-S14-C15 -78°; C13-S14-C15-C16 -58°	1.52
4	H21-O1-N2-C3 -96°; O1-N2-C3-N4 -132°; O8-C9-C10-F11 -115°; C9-C13-S14-C15 -97°; C13-S14-C15-C16 96°	2.10
5	H21-O1-N2-C3 99°; O1-N2-C3-N4 138°; O8-C9-C10-F11 -115°; C9-C13-S14-C15 -82°; C13-S14-C15-C16 112°	2.94

C=C[C@]1(OCC(N)=O)C[C@@H]1C(=O)Oc1cnsc1C

conformer	shape	energy above the lowest (kcal/mol)
1	C1-C2-C3-O4 -9°; C2-C3-O4-C5 -79°; C3-O4-C5-C6 170°; O4-C5-C6-N7 -8°; C5-C6-N7-H25 176°	0.00
2	C1-C2-C3-O4 -7°; C2-C3-O4-C5 -80°; C3-O4-C5-C6 168°; O4-C5-C6-N7 -9°; C5-C6-N7-H25 6°	0.42
3	C1-C2-C3-O4 -7°; C2-C3-O4-C5 -79°; C3-O4-C5-C6 162°; O4-C5-C6-N7 -9°; C5-C6-N7-H25 9°	1.02
4	C1-C2-C3-O4 139°; C2-C3-O4-C5 -72°; C3-O4-C5-C6 177°; O4-C5-C6-N7 -8°; C5-C6-N7-H25 4°	2.45
5	C1-C2-C3-O4 -81°; C2-C3-O4-C5 -67°; C3-O4-C5-C6 -179°; O4-C5-C6-N7 -3°; C5-C6-N7-H25 -178°	5.05

CC(C)c1nnnn1C=O

conformer	shape	energy above the lowest (kcal/mol)
1	C1-C2-C4-N5 -21°; N7-N8-C9-O10 -180°	0.00
2	C1-C2-C4-N5 -116°; N7-N8-C9-O10 -180°	1.17
3	C1-C2-C4-N5 -22°; N7-N8-C9-O10 -2°	4.91
4	C1-C2-C4-N5 116°; N7-N8-C9-O10 0°	6.16

C[C@H](N)Oc1ccccc1/C=C\c1cccnc1

conformer	shape	energy above the lowest (kcal/mol)
1	C1-C2-N3-H23 -57°; C1-C2-O4-C5 -78°; C2-O4-C5-C6 -1°; C9-C10-C11-C12 131°; C11-C12-C13-C14 -41°	0.00
2	C1-C2-N3-H23 -179°; C1-C2-O4-C5 -81°; C2-O4-C5-C6 2°; C9-C10-C11-C12 44°; C11-C12-C13-C14 37°	0.75
3	C1-C2-N3-H23 -62°; C1-C2-O4-C5 -179°; C2-O4-C5-C6 58°; C9-C10-C11-C12 -45°; C11-C12-C13-C14 -33°	0.86
4	C1-C2-N3-H23 -59°; C1-C2-O4-C5 -77°; C2-O4-C5-C6 -4°; C9-C10-C11-C12 -42°; C11-C12-C13-C14 143°	1.07